**Computed proton affinities (gas phase, 298.15 K, ±0.03 eV)**

COC(=O)c1nnco1:

ion formed	atom	proton affinity (eV)
COC(=O)c1[nH+]nco1	N	8.841
COC(=O)c1n[nH+]co1	N	8.705
COC(=[OH+])c1nnco1	O	8.263
C[OH+]C(=O)c1nnco1	O	7.488

COC(=O)c1nnnc(OC)c1NC(=O)Nc1nscc1Br:

ion formed	atom	proton affinity (eV)
COC(=O)c1n[nH+]nc(OC)c1NC(=O)Nc1nscc1Br	N	9.876
COC(=O)c1[nH+]nnc(OC)c1NC(=O)Nc1nscc1Br	N	9.853
COC(=O)c1nnnc(OC)c1NC(=O)Nc1[nH+]scc1Br	N	9.453
COC(=O)c1nnnc(OC)c1NC(=[OH+])Nc1nscc1Br	O	9.374
COC(=O)c1nn[nH+]c(OC)c1NC(=O)Nc1nscc1Br	N	9.354
COC(=[OH+])c1nnnc(OC)c1NC(=O)Nc1nscc1Br	O	9.266

COC(=O)c1nnnc2cc(SC)c(C(F)(F)F)cc12:

ion formed	atom	proton affinity (eV)
COC(=O)c1[nH+]nnc2cc(SC)c(C(F)(F)F)cc12	N	9.616
COC(=O)c1n[nH+]nc2cc(SC)c(C(F)(F)F)cc12	N	9.489
COC(=O)c1nn[nH+]c2cc(SC)c(C(F)(F)F)cc12	N	9.271
COC(=[OH+])c1nnnc2cc(SC)c(C(F)(F)F)cc12	O	8.302
COC(=O)c1nnnc2cc([SH+]C)c(C(F)(F)F)cc12	S	8.192